## Reaction energies (computed, gas phase, 298.15 K, ±3 kJ/mol)

{"reaction": "FCC1CN1 + methane, C ⇌ CC1CN1 + fluoromethane, CF", "type": "exchange of groups with methane", "reaction_enthalpy_kj_per_mol": 21, "delta_g_kj_per_mol": 17}
{"reaction": "FCC1CN1 + chlorine, ClCl ⇌ FCC1(Cl)CN1 + hydrogen chloride, Cl", "type": "chlorination of a saturated carbon", "reaction_enthalpy_kj_per_mol": -126, "delta_g_kj_per_mol": -123}
{"reaction": "FCC1CN1 + chlorine, ClCl ⇌ FC(Cl)C1CN1 + hydrogen chloride, Cl", "type": "chlorination of a saturated carbon", "reaction_enthalpy_kj_per_mol": -127, "delta_g_kj_per_mol": -123}
{"reaction": "2-allylpyridine, C=CCc1ccccn1 + hydrogen bromide, Br ⇌ BrCCCc1ccccn1", "type": "addition of hydrogen bromide to the C=C bond", "reaction_enthalpy_kj_per_mol": -79, "delta_g_kj_per_mol": -32}
{"reaction": "2-allylpyridine, C=CCc1ccccn1 + nitric acid, O[N+](=O)[O-] ⇌ C=CCc1ccc([N+](=O)[O-])cn1 + water, O", "type": "nitration of the aromatic ring with nitric acid", "reaction_enthalpy_kj_per_mol": -121, "delta_g_kj_per_mol": -115}
{"reaction": "2-allylpyridine, C=CCc1ccccn1 + water, O ⇌ OCCCc1ccccn1", "type": "addition of water to the C=C bond", "reaction_enthalpy_kj_per_mol": -50, "delta_g_kj_per_mol": 1}
{"reaction": "2-allylpyridine, C=CCc1ccccn1 + 1,3-butadiene, C=CC=C ⇌ C1=CCC(Cc2ccccn2)CC1", "type": "Diels-Alder reaction with 1,3-butadiene", "reaction_enthalpy_kj_per_mol": -170, "delta_g_kj_per_mol": -108}
{"reaction": "COC(=O)c1ncco1 + methane, C ⇌ methyl formate, COC=O + Cc1ncco1", "type": "exchange of groups with methane", "reaction_enthalpy_kj_per_mol": 2, "delta_g_kj_per_mol": -8}
{"reaction": "COC(=O)c1ncco1 + chlorine, ClCl ⇌ O=C(OCCl)c1ncco1 + hydrogen chloride, Cl", "type": "chlorination of a saturated carbon", "reaction_enthalpy_kj_per_mol": -115, "delta_g_kj_per_mol": -112}
{"reaction": "COC(=O)c1ncco1 + water, O ⇌ methanol, CO + O=C(O)c1ncco1", "type": "hydrolysis of the C(=O)-O bond", "reaction_enthalpy_kj_per_mol": 18, "delta_g_kj_per_mol": 14}
{"reaction": "COC(=O)c1ncco1 + nitric acid, O[N+](=O)[O-] ⇌ COC(=O)c1ncc([N+](=O)[O-])o1 + water, O", "type": "nitration of the aromatic ring with nitric acid", "reaction_enthalpy_kj_per_mol": -86, "delta_g_kj_per_mol": -81}
{"reaction": "CNC(=O)C(N)P(C)C + methane, C ⇌ CC(N)P(C)C + CNC=O", "type": "exchange of groups with methane", "reaction_enthalpy_kj_per_mol": 51, "delta_g_kj_per_mol": 39}
{"reaction": "CNC(=O)C(N)P(C)C + chlorine, ClCl ⇌ CNC(=O)C(N)P(C)CCl + hydrogen chloride, Cl", "type": "chlorination of a saturated carbon", "reaction_enthalpy_kj_per_mol": -108, "delta_g_kj_per_mol": -106}
{"reaction": "CNC(=O)C(N)P(C)C + chlorine, ClCl ⇌ CP(C)C(N)C(=O)NCCl + hydrogen chloride, Cl", "type": "chlorination of a saturated carbon", "reaction_enthalpy_kj_per_mol": -128, "delta_g_kj_per_mol": -122}
{"reaction": "CNC(=O)C(N)P(C)C + water, O ⇌ methylamine, CN + CP(C)C(N)C(=O)O", "type": "hydrolysis of the C(=O)-N bond", "reaction_enthalpy_kj_per_mol": 36, "delta_g_kj_per_mol": 35}